**Enthalpies of isomers (computed, isolated molecules, 298.15 K)**

C11H19NO (±1 kJ/mol)

isomer: enthalpy above the lowest of these (kJ/mol)
CC(C)(C)CC(=O)/N=C/C1CCC1: 0
CC(C)(C)CC(=O)/N=C\C1CCC1: 4

C10H10BNO6 (±3 kJ/mol)

O=C(/C=C(\O)B(O)O)Cc1ccc([N+](=O)[O-])cc1: 0
O=C(CCC(=O)c1ccc([N+](=O)[O-])cc1)B(O)O: 22
O=C(CB(O)O)C(=O)Cc1ccc([N+](=O)[O-])cc1: 3

C6H10O6 (±0.9 kJ/mol)

COC(=O)[C@@H](O)[C@H](O)CC(=O)O: 0
COC(=O)[C@@H](O)[C@@H](O)CC(=O)O: 4

C7H10F2N2O3 (±1 kJ/mol)

N#C[C@@H]1OCC[C@@H](O)[C@H]1NOC(F)F: 7
N#C[C@@H]1OCC[C@@H](O)[C@@H]1NOC(F)F: 2
N#C[C@@H]1OCC[C@H](O)[C@@H]1NOC(F)F: 12
N#C[C@@H]1OCC[C@H](O)[C@H]1NOC(F)F: 0

C7H14N2 (±0.8 kJ/mol)

C=CCN/C=C\N(C)C: 0
C=CCN/C=C/N(C)C: 5

C13H15FO (±1 kJ/mol)

C=C(CF)CO/C=C/c1ccc(C)cc1: 2
C=C(CF)CO/C=C\c1ccc(C)cc1: 0

C10H10ClNO2 (±1 kJ/mol)

COc1ccc(/C=N/C(=O)CCl)cc1: 0
COc1ccc(/C=N\C(=O)CCl)cc1: 13

C12H14O2S2 (±1.1 kJ/mol)

C=C[C@@H](S/C=C\S(C)(=O)=O)c1ccccc1: 8
C=C[C@@H](S/C=C/S(C)(=O)=O)c1ccccc1: 0